Bond lengths and angles of C[C@@H]1CS[C@@H]([C@H](N)O[C@@]2(F)CC[C@]2(F)[C@H](C)N2CCCOC2)C1 (calculated, isolated molecules, atoms numbered as in the SMILES, hydrogens last)

bond	length (Å)
C1-C2	1.523
C2-C3	1.527
C3-S4	1.821
S4-C5	1.833
C5-C6	1.523
C6-N7	1.419
C6-O8	1.460
O8-C9	1.363
C9-F10	1.389
C9-C11	1.521
C11-C12	1.546
C12-C13	1.537
C13-F14	1.394
C13-C15	1.533
C15-C16	1.528
C15-N17	1.456
N17-C18	1.458
C18-C19	1.528
C19-C20	1.522
C20-O21	1.421
O21-C22	1.426
C5-C23	1.531
C23-C2	1.526
C13-C9	1.568
C22-N17	1.425

angle	value (degrees)
C1-C2-C3	112.0
C1-C2-C23	112.3
C3-C2-C23	104.5
C2-C3-S4	106.0
C3-S4-C5	93.7
S4-C5-C6	111.7
S4-C5-C23	106.6
C6-C5-C23	112.6
C5-C6-N7	112.2
C5-C6-O8	107.0
N7-C6-O8	111.7
C6-O8-C9	115.8
O8-C9-F10	110.0
O8-C9-C11	110.9